**Conformers (calculated, gas phase, atoms numbered as in the SMILES, hydrogens last, ±0.004 eV)**

**C=CC(F)(F)c1cc(Cl)nn1[Si](C)(C)C/C=C\C(=O)OC**

conformer,shape,ΔE (eV)
1,C1-C2-C3-F4 124°; C2-C3-C6-C7 20°; N10-N11-Si12-C13 -102°; N11-Si12-C15-C16 -60°; Si12-C15-C16-C17 -93°,0.000
2,C1-C2-C3-F4 26°; C2-C3-C6-C7 -5°; N10-N11-Si12-C13 -41°; N11-Si12-C15-C16 83°; Si12-C15-C16-C17 -91°,0.041
3,C1-C2-C3-F4 -10°; C2-C3-C6-C7 -17°; N10-N11-Si12-C13 -22°; N11-Si12-C15-C16 171°; Si12-C15-C16-C17 95°,0.055
4,C1-C2-C3-F4 111°; C2-C3-C6-C7 -83°; N10-N11-Si12-C13 13°; N11-Si12-C15-C16 -58°; Si12-C15-C16-C17 -93°,0.070
5,C1-C2-C3-F4 -118°; C2-C3-C6-C7 -94°; N10-N11-Si12-C13 -96°; N11-Si12-C15-C16 -177°; Si12-C15-C16-C17 -95°,0.076

**C=CC(F)(F)c1ccccc1C(=O)N[C@H]1SN[C@H]2CCC[C@H]12**

conformer,shape,ΔE (eV)
1,C1-C2-C3-F4 -103°; C2-C3-C6-C7 -129°; C10-C11-C12-O13 49°; C11-C12-N14-C15 -174°; C12-N14-C15-S16 157°,0.000
2,C1-C2-C3-F4 -122°; C2-C3-C6-C7 -97°; C10-C11-C12-O13 114°; C11-C12-N14-C15 -179°; C12-N14-C15-S16 -60°,0.002
3,C1-C2-C3-F4 7°; C2-C3-C6-C7 23°; C10-C11-C12-O13 -54°; C11-C12-N14-C15 175°; C12-N14-C15-S16 158°,0.034
4,C1-C2-C3-F4 -122°; C2-C3-C6-C7 -95°; C10-C11-C12-O13 109°; C11-C12-N14-C15 -10°; C12-N14-C15-S16 150°,0.071
5,C1-C2-C3-F4 -121°; C2-C3-C6-C7 -22°; C10-C11-C12-O13 50°; C11-C12-N14-C15 -174°; C12-N14-C15-S16 156°,0.076

**C=CC(F)(F)c1ccccc1C(=O)N[C@H]1SN[C@@H]2CCC[C@H]21**

conformer,shape,ΔE (eV)
1,C1-C2-C3-F4 -8°; C2-C3-C6-C7 -97°; C10-C11-C12-O13 117°; C11-C12-N14-C15 -177°; C12-N14-C15-S16 157°,0.000
2,C1-C2-C3-F4 -119°; C2-C3-C6-C7 -124°; C10-C11-C12-O13 49°; C11-C12-N14-C15 180°; C12-N14-C15-S16 159°,0.076
3,C1-C2-C3-F4 -5°; C2-C3-C6-C7 -22°; C10-C11-C12-O13 51°; C11-C12-N14-C15 -175°; C12-N14-C15-S16 158°,0.077
4,C1-C2-C3-F4 -4°; C2-C3-C6-C7 -87°; C10-C11-C12-O13 -59°; C11-C12-N14-C15 -164°; C12-N14-C15-S16 147°,0.099